Computed proton affinities of CC(=O)NC=CS (isolated molecules, 298.15 K, from a machine-learned potential, ±0.4 kcal/mol):

ion formed	atom	proton affinity (kcal/mol)
CC(=[OH+])NC=CS	O	210.4
CC(=O)NC=C[SH2+]	S	191.5